Computed bonds broken and formed (isolated molecules, 298.15 K, bond dissociation enthalpies in kJ/mol, from a machine-learned potential, ±3 kJ/mol)

CCCC(=O)OC(=O)CC(=O)OC + bromine (BrBr) → COC(=O)CC(=O)OBr + CCCC(=O)Br
Broken: O-C in CCCC(=O)OC(=O)CC(=O)OC 389, Br-Br in bromine (BrBr) 192
Formed: O-Br in COC(=O)CC(=O)OBr 182, C-Br in CCCC(=O)Br 293
ΔH = 581 - 475 = 106 kJ/mol